Calculated positions (bohr) and forces (hartree/bohr, ±0.00018), a distorted molecule. Atoms in the order of the SMILES, hydrogens last

COC(=O)CSSCS

Energy above the relaxed shape: 0.0058 hartree

atom,x (bohr),y (bohr),z (bohr),Fx (hartree/bohr),Fy (hartree/bohr),Fz (hartree/bohr)
C1,5.401,0.555,-0.120,-0.0004,-0.0005,-0.0001
O2,3.467,1.666,1.417,0.0002,-0.0003,-0.0002
C3,1.432,0.205,1.763,0.0020,0.0016,0.0009
O4,1.223,-1.902,0.916,-0.0006,0.0003,0.0003
C5,-0.563,1.552,3.264,0.0183,0.0339,0.0268
S6,-2.753,3.201,1.181,0.0008,0.0010,0.0007
S7,-5.141,0.441,-0.006,0.0000,-0.0002,0.0001
C8,-3.612,-0.783,-2.828,-0.0003,-0.0004,-0.0001
S9,-5.525,-3.313,-4.063,0.0000,0.0003,-0.0001
H10,6.075,-1.186,0.737,-0.0001,0.0002,-0.0002
H11,6.897,1.948,-0.213,0.0002,0.0003,0.0000
H12,4.667,0.147,-1.994,0.0001,0.0000,0.0001
H13,-1.621,0.207,4.396,0.0003,0.0007,0.0012
H14,0.360,3.152,4.565,-0.0209,-0.0369,-0.0296
H15,-1.726,-1.443,-2.378,0.0002,0.0000,0.0000
H16,-3.549,0.678,-4.270,0.0000,0.0000,0.0001
H17,-4.955,-4.980,-2.251,0.0001,-0.0001,0.0002

Bond to hydrogen, length, relaxed length, force on H away from its neighbour:
C1–H10 2.054 2.054 -0.0003
C1–H11 2.046 2.046 0.0004
C1–H12 2.054 2.054 -0.0001
C5–H13 2.052 2.052 0.0000
C5–H14 2.259 2.055 -0.0517
C8–H15 2.048 2.048 0.0002
C8–H16 2.054 2.054 -0.0001
S9–H17 2.527 2.527 0.0002